One bond to hydrogen stretched or pressed, calculated positions (Å) and forces (eV/Å, ±0.009). Atoms in the order of the SMILES, hydrogens last

molecule,bond,relaxed length (Å),length (Å),"force on H, away from its neighbour (eV/Å)",energy above the relaxed shape (eV)
CC(=O)O[C@@H]1CC[C@@H]1[SiH3],Si9–H19,1.479,1.922,-3.184,0.977

## CC(=O)O[C@@H]1CC[C@@H]1[SiH3]

atom x y z Fx Fy Fz
C1 -0.984 2.568 -1.653 -0.006 0.004 -0.013
C2 -0.075 1.394 -1.460 0.004 -0.010 0.008
O3 1.093 1.352 -1.751 -0.005 -0.004 0.012
O4 -0.730 0.363 -0.887 0.044 -0.012 -0.012
C5 0.078 -0.791 -0.627 -0.071 0.025 -0.010
C6 -0.694 -1.947 0.002 0.003 -0.033 -0.024
C7 0.537 -2.205 0.904 -0.022 -0.030 -0.007
C8 1.016 -0.753 0.595 -0.199 -0.056 0.033
Si9 0.529 0.480 1.917 -2.564 -0.473 0.799
H10 -1.324 2.921 -0.681 -0.004 -0.004 0.003
H11 -0.451 3.358 -2.169 0.004 -0.004 -0.001
H12 -1.861 2.267 -2.222 -0.003 0.003 0.004
H13 0.609 -1.062 -1.537 0.012 0.005 0.010
H14 -1.034 -2.743 -0.654 0.022 0.006 0.004
H15 -1.532 -1.565 0.581 0.007 0.012 0.012
H16 1.208 -2.948 0.477 0.007 0.013 -0.002
H17 0.340 -2.464 1.942 -0.003 0.013 -0.001
H18 2.072 -0.630 0.356 0.030 0.062 0.055
H19 -1.277 0.160 2.493 2.997 0.529 -0.936
H20 1.427 0.306 3.077 -0.133 -0.015 0.020
H21 0.637 1.869 1.428 -0.120 -0.031 0.047